A relaxed molecule: calculated positions (Å); atoms in the order of the SMILES, hydrogens last

C[S@](=O)[C@@H]1C=C[C@@H](OC(F)(F)F)C=C1

C1: at (-2.633, 0.239, 1.195)
S2: at (-1.804, -0.759, 2.434)
O3: at (-1.632, 0.098, 3.630)
C4: at (-0.139, -0.845, 1.628)
C5: at (0.421, 0.517, 1.430)
C6: at (0.788, 0.979, 0.234)
C7: at (0.686, 0.170, -1.016)
O8: at (2.026, 0.049, -1.591)
C9: at (2.196, 0.652, -2.770)
F10: at (3.445, 0.482, -3.154)
F11: at (1.945, 1.969, -2.718)
F12: at (1.391, 0.158, -3.723)
C13: at (0.171, -1.215, -0.802)
C14: at (-0.199, -1.674, 0.394)
H15: at (-2.620, -0.281, 0.240)
H16: at (-2.138, 1.206, 1.127)
H17: at (-3.655, 0.361, 1.542)
H18: at (0.418, -1.370, 2.410)
H19: at (0.500, 1.140, 2.311)
H20: at (1.194, 1.977, 0.128)
H21: at (0.063, 0.689, -1.748)
H22: at (0.132, -1.852, -1.675)
H23: at (-0.555, -2.691, 0.494)

Angles: C1–S2–O3 107°, C1–S2–C4 98°, O3–S2–C4 106°, S2–C4–C5 111°, S2–C4–C14 111°, C5–C4–C14 115°, C4–C5–C6 123°, C5–C6–C7 123°, C6–C7–O8 108°, C6–C7–C13 114°, O8–C7–C13 107°, C7–O8–C9 115°, O8–C9–F10 109°, O8–C9–F11 113°, O8–C9–F12 113°, F10–C9–F11 108°, F10–C9–F12 108°, F11–C9–F12 106°, C7–C13–C14 123°, C4–C14–C13 123°

C7 [C@@H]: H21, O8, C13 clockwise seen from C6